Distorted molecules, calculated positions (Å) and forces (eV/Å, ±0.009). Atoms in the order of the SMILES, hydrogens last

C=C[C@@H]1C=C[C@@H](S)C=C1

Energy above the relaxed shape: 0.38 eV

19
positions, forces
C -2.79 -0.01 1.68 1.67 0.52 2.23
C -1.46 0.09 1.47 -0.40 0.14 -0.87
C -0.86 -0.06 0.06 1.40 -0.27 0.96
C 0.07 -1.28 0.06 0.76 2.73 -0.70
C 1.37 -1.17 -0.26 -0.70 -0.09 -0.11
C 2.01 0.09 -0.71 1.43 0.21 1.35
S 2.77 -0.10 -2.33 0.52 0.05 -0.26
C 1.11 1.28 -0.64 3.26 0.87 -1.23
C -0.14 1.19 -0.39 -3.90 0.81 1.53
H -3.49 -0.18 0.92 -0.71 -0.24 -1.02
H -3.18 0.11 2.71 0.19 -0.14 -0.83
H -0.72 0.30 2.25 -0.62 -0.15 -0.22
H -1.64 -0.25 -0.63 -1.13 -0.28 -0.66
H -0.35 -2.17 0.33 -0.81 -1.97 0.58
H 1.97 -2.06 -0.30 0.34 -0.34 0.09
H 2.95 0.26 -0.09 -1.07 -0.06 -0.46
H 1.64 -0.33 -2.96 -0.51 -0.12 -0.44
H 1.58 2.25 -0.93 -0.38 -0.75 0.26
H -0.78 2.11 -0.35 0.66 -0.92 -0.20

C=C(CO/C=C/Oc1ccccc1)SC

Energy above the relaxed shape: 1.25 eV

29
positions, forces
C 2.64 1.14 0.83 0.01 -0.03 0.02
C 1.71 2.07 1.01 -0.12 -0.02 0.15
C 1.18 2.95 -0.10 0.17 2.09 3.18
O 1.66 2.71 -1.30 -2.35 -5.73 -5.30
C 0.81 1.44 -1.88 2.01 2.25 0.42
C -0.16 0.78 -1.25 0.31 0.46 0.16
O -0.84 -0.21 -1.93 0.21 0.34 -0.05
C -0.97 -1.41 -1.28 -0.06 -0.23 0.16
C -0.20 -1.76 -0.17 -0.02 0.05 -0.07
C -0.40 -3.00 0.43 -0.01 0.00 0.01
C -1.34 -3.89 -0.07 -0.01 0.02 -0.03
C -2.10 -3.52 -1.19 0.01 0.00 0.01
C -1.91 -2.29 -1.79 0.03 0.04 0.02
S 1.14 2.47 2.64 0.00 -0.04 0.05
C -0.59 1.94 2.53 0.00 0.02 -0.02
H 3.05 0.96 -0.16 0.01 0.03 0.00
H 3.01 0.56 1.66 0.02 0.00 0.00
H 0.09 3.06 -0.02 -0.09 -0.06 -0.18
H 1.62 3.94 0.00 -0.34 0.54 1.31
H 1.11 1.18 -2.88 0.22 0.30 0.12
H -0.49 0.96 -0.24 0.00 -0.01 0.02
H 0.55 -1.08 0.21 0.03 0.00 0.02
H 0.20 -3.27 1.29 0.01 0.00 0.01
H -1.49 -4.85 0.39 0.00 0.01 0.00
H -2.83 -4.21 -1.59 0.00 0.01 0.00
H -2.49 -1.99 -2.65 -0.01 0.00 -0.02
H -1.02 2.13 3.51 -0.01 -0.01 0.01
H -0.65 0.88 2.32 -0.01 -0.02 0.01
H -1.15 2.51 1.79 0.00 0.00 0.01

O=[N+]([O-])[C@H]1C[C@@H]1CCl

Energy above the relaxed shape: 2.53 eV

14
positions, forces
O -1.34 -2.52 1.15 2.96 1.36 0.34
N -0.60 -1.95 0.25 -6.33 -1.64 1.11
O -0.92 -2.23 -0.87 1.84 -0.12 -2.55
C 0.05 -0.71 0.54 -2.99 -2.48 -0.48
C 1.07 -0.37 -0.30 6.53 -0.20 -1.09
C -0.01 0.41 -0.51 -8.79 4.08 0.43
C -0.30 1.82 0.15 2.46 -1.50 -1.52
Cl 0.40 2.81 -1.17 -0.12 1.11 -0.17
H 0.01 -0.66 1.54 0.28 1.22 3.36
H 1.92 0.00 0.15 1.84 0.88 0.59
H 1.24 -0.97 -1.10 0.82 -2.01 -1.88
H -0.77 0.30 -1.38 1.88 -0.38 1.48
H 0.46 1.93 0.95 -1.34 0.24 0.11
H -1.36 2.13 0.28 0.97 -0.56 0.28

COC(=O)[C@H]1N[C@@H]1c1ccc(F)cc1

Energy above the relaxed shape: 6.59 eV

24
positions, forces
C 3.34 2.05 -2.26 2.34 -8.03 -7.44
O 2.47 1.02 -1.85 -1.31 -0.09 -5.15
C 2.46 0.68 -0.68 -2.05 -1.12 9.34
O 3.02 1.22 0.29 0.81 -0.11 -1.76
C 1.35 -0.33 -0.14 -0.02 -0.15 -9.54
N 1.36 -0.83 1.10 4.76 -4.71 4.15
C 0.45 0.10 0.87 -6.62 1.65 0.91
C -1.04 -0.31 0.97 -0.97 -6.32 -3.29
C -2.19 0.44 0.80 7.56 8.00 2.49
C -3.43 0.22 0.85 -4.69 -7.15 -2.47
C -3.72 -1.32 0.57 3.14 7.36 2.19
F -4.94 -1.50 0.75 -4.76 -2.48 -0.07
C -2.72 -2.21 0.65 1.21 8.16 -1.40
C -1.43 -1.77 0.71 4.56 2.87 1.31
H 3.15 2.82 -1.78 -1.58 7.65 4.06
H 3.32 2.03 -3.45 -0.61 0.71 2.79
H 4.29 1.61 -2.09 1.34 0.49 0.60
H 0.83 -0.97 -1.04 1.43 1.30 2.30
H 2.20 -0.49 1.61 -0.91 -0.28 -0.26
H 0.51 0.96 1.39 0.89 3.09 0.85
H -1.91 1.61 1.02 -0.67 -2.22 -0.79
H -4.22 0.91 0.80 -0.67 0.55 0.12
H -2.92 -3.09 0.79 -2.06 -9.91 0.92
H -0.57 -2.50 0.69 -1.11 0.72 0.16